## Enthalpies of isomers, computed (isolated molecules, 298.15 K)

### C9H21FN4 (±1 kJ/mol)

{"isomer": "CC(C)(CNN)[C@@]1(F)CCNC[C@H]1N", "delta_h_relative_to_the_lowest_isomer_listed_kj_per_mol": 0.0}
{"isomer": "CC(C)(CNN)[C@@]1(F)CCNC[C@@H]1N", "delta_h_relative_to_the_lowest_isomer_listed_kj_per_mol": 3.8}

### C15H20N4Si (±4 kJ/mol)

{"isomer": "C=CC[Si](C)(C)c1nccc(Nc2cncc(C)c2)n1", "delta_h_relative_to_the_lowest_isomer_listed_kj_per_mol": 0.0}
{"isomer": "CNc1cc(C)cc2c1[C@@H]([Si](C)(C)C)C(C#N)(C#N)N2", "delta_h_relative_to_the_lowest_isomer_listed_kj_per_mol": 14.1}
{"isomer": "CNC[Si](C)(C)c1ccccc1/N=C/c1ccnnc1", "delta_h_relative_to_the_lowest_isomer_listed_kj_per_mol": 130.2}

### C7H13NO2 (±0.8 kJ/mol)

{"isomer": "CC(=O)[C@@H]1C[C@@H](CN)CO1", "delta_h_relative_to_the_lowest_isomer_listed_kj_per_mol": 0.0}
{"isomer": "CC(=O)[C@@H]1C[C@H](CN)CO1", "delta_h_relative_to_the_lowest_isomer_listed_kj_per_mol": 1.2}